Computed geometry (gas phase, Å, at the energy minimum)

43
C16H19N5O2S
C -0.65 3.02 0.48
H -0.52 0.99 1.95
H -1.60 -0.49 -4.76
H -0.34 -1.42 1.83
H 1.00 1.44 2.73
H -1.53 4.73 -0.46
H 0.66 -0.54 3.90
H -0.70 -1.46 -0.44
H 1.39 3.09 1.13
H 3.31 -4.55 -0.25
C 0.67 2.35 0.80
C -0.52 -0.42 -0.71
H 1.60 -0.67 -0.88
C 1.29 -2.59 1.20
N -3.96 1.55 -2.67
H 2.23 -1.24 3.46
C 0.75 -1.37 1.88
C -1.96 0.26 -2.77
C 0.55 1.17 1.78
C -2.25 0.09 -4.11
O -1.71 2.46 0.64
C 1.15 -1.36 3.36
C 0.91 -0.04 -0.32
H 2.28 0.01 1.29
H -2.77 1.28 -1.02
H -0.40 -4.06 1.21
C 2.55 -2.81 0.69
H 0.18 4.45 -0.89
H 3.42 -2.18 0.63
C 1.20 -0.08 1.18
C 0.61 -3.81 0.96
C -0.56 4.41 -0.09
C -0.70 -0.33 -2.20
S 1.30 1.67 -0.79
C -2.87 1.03 -2.07
H -1.24 0.20 -0.17
N 2.56 -4.07 0.20
N 1.39 -4.71 0.35
H 0.86 -2.29 3.84
N -3.34 0.61 -4.68
H -0.23 5.09 0.70
O 0.14 -0.75 -2.96
N -4.17 1.33 -3.95

Structure: CC(=O)[C@H]1C[C@@H]([C@H](C)c2cn[nH]c2)[C@@H](CC(=O)c2cnnnc2)S1